## Calculated conformers (gas phase, atoms numbered as in the SMILES, hydrogens last, ±0.1 kcal/mol)

### CS[C@H]1[C@@H](CCO)CCC[C@H]1C(N)=O

{"conformer": "1", "shape": "C1-S2-C3-C4 132°; C3-C4-C5-C6 -54°; C4-C5-C6-O7 -55°; C5-C6-O7-H24 179°; C10-C11-C12-N13 -5°; S2 on C3 axial; C5 on C4 equatorial; C12 on C11 equatorial", "relative_energy_kcal_per_mol": 0.00}
{"conformer": "2", "shape": "C1-S2-C3-C4 122°; C3-C4-C5-C6 -174°; C4-C5-C6-O7 56°; C5-C6-O7-H24 177°; C10-C11-C12-N13 -9°; S2 on C3 axial; C5 on C4 equatorial; C12 on C11 equatorial", "relative_energy_kcal_per_mol": 0.44}
{"conformer": "3", "shape": "C1-S2-C3-C4 127°; C3-C4-C5-C6 -60°; C4-C5-C6-O7 -56°; C5-C6-O7-H24 -65°; C10-C11-C12-N13 -9°; S2 on C3 axial; C5 on C4 equatorial; C12 on C11 equatorial", "relative_energy_kcal_per_mol": 0.52}
{"conformer": "4", "shape": "C1-S2-C3-C4 123°; C3-C4-C5-C6 -162°; C4-C5-C6-O7 61°; C5-C6-O7-H24 64°; C10-C11-C12-N13 -9°; S2 on C3 axial; C5 on C4 equatorial; C12 on C11 equatorial", "relative_energy_kcal_per_mol": 0.63}
{"conformer": "5", "shape": "C1-S2-C3-C4 155°; C3-C4-C5-C6 -55°; C4-C5-C6-O7 71°; C5-C6-O7-H24 25°; C10-C11-C12-N13 -161°; S2 on C3 axial; C5 on C4 equatorial; C12 on C11 equatorial", "relative_energy_kcal_per_mol": 1.31}

### CS[C@H]1[C@@H](CCO)CCC[C@@H]1C(N)=O

{"conformer": "1", "shape": "C1-S2-C3-C4 157°; C3-C4-C5-C6 -48°; C4-C5-C6-O7 -47°; C5-C6-O7-H24 -69°; C10-C11-C12-N13 -146°; S2 on C3 axial; C5 on C4 equatorial; C12 on C11 axial; hydrogen bond N13-H···O7 2.26 Å", "relative_energy_kcal_per_mol": 0.00}
{"conformer": "2", "shape": "C1-S2-C3-C4 121°; C3-C4-C5-C6 -128°; C4-C5-C6-O7 58°; C5-C6-O7-H24 22°; C10-C11-C12-N13 104°; S2 on C3 equatorial; C5 on C4 axial; C12 on C11 equatorial", "relative_energy_kcal_per_mol": 1.00}
{"conformer": "3", "shape": "C1-S2-C3-C4 128°; C3-C4-C5-C6 -168°; C4-C5-C6-O7 -77°; C5-C6-O7-H24 -177°; C10-C11-C12-N13 110°; S2 on C3 equatorial; C5 on C4 axial; C12 on C11 equatorial", "relative_energy_kcal_per_mol": 1.77}
{"conformer": "4", "shape": "C1-S2-C3-C4 156°; C3-C4-C5-C6 -53°; C4-C5-C6-O7 -174°; C5-C6-O7-H24 60°; C10-C11-C12-N13 44°; S2 on C3 axial; C5 on C4 equatorial; C12 on C11 axial", "relative_energy_kcal_per_mol": 2.52}
{"conformer": "5", "shape": "C1-S2-C3-C4 157°; C3-C4-C5-C6 -159°; C4-C5-C6-O7 -179°; C5-C6-O7-H24 -58°; C10-C11-C12-N13 47°; S2 on C3 axial; C5 on C4 equatorial; C12 on C11 axial", "relative_energy_kcal_per_mol": 3.11}

### CS[C@H]1[C@@H](CCO)O[C@]1(F)Cl

{"conformer": "1", "shape": "C1-S2-C3-C4 -175°; C3-C4-C5-C6 168°; C4-C5-C6-O7 64°; C5-C6-O7-H21 -173°", "relative_energy_kcal_per_mol": 0.00}
{"conformer": "2", "shape": "C1-S2-C3-C4 -179°; C3-C4-C5-C6 164°; C4-C5-C6-O7 -75°; C5-C6-O7-H21 49°; hydrogen bond O7-H···O8 2.09 Å", "relative_energy_kcal_per_mol": 0.30}
{"conformer": "3", "shape": "C1-S2-C3-C4 -173°; C3-C4-C5-C6 -79°; C4-C5-C6-O7 -61°; C5-C6-O7-H21 -180°", "relative_energy_kcal_per_mol": 0.64}
{"conformer": "4", "shape": "C1-S2-C3-C4 -177°; C3-C4-C5-C6 72°; C4-C5-C6-O7 76°; C5-C6-O7-H21 -65°; hydrogen bond O7-H···O8 2.13 Å", "relative_energy_kcal_per_mol": 0.79}
{"conformer": "5", "shape": "C1-S2-C3-C4 -175°; C3-C4-C5-C6 -82°; C4-C5-C6-O7 -61°; C5-C6-O7-H21 -68°", "relative_energy_kcal_per_mol": 0.94}